Bond lengths and angles, computed (isolated molecules, atoms numbered as in the SMILES, hydrogens last)

C(=C/C1CCC1)/C[C@@H]1CO1:

| bond | length (Å) |
| --- | --- |
| C1=C2 | 1.337 |
| C2-C3 | 1.486 |
| C3-C4 | 1.551 |
| C4-C5 | 1.543 |
| C5-C6 | 1.543 |
| C1-C7 | 1.499 |
| C7-C8 | 1.505 |
| C8-C9 | 1.461 |
| C9-O10 | 1.432 |
| C6-C3 | 1.551 |
| O10-C8 | 1.428 |

| angle | value (degrees) |
| --- | --- |
| C2-C1-C7 | 127.0 |
| C1-C2-C3 | 127.9 |
| C2-C3-C4 | 118.3 |
| C2-C3-C6 | 118.1 |
| C4-C3-C6 | 87.3 |
| C3-C4-C5 | 88.5 |
| C4-C5-C6 | 87.9 |
| C5-C6-C3 | 88.5 |
| C1-C7-C8 | 110.8 |
| C7-C8-C9 | 121.2 |
| C7-C8-O10 | 116.4 |
| C9-C8-O10 | 59.4 |
| C8-C9-O10 | 59.2 |
| C9-O10-C8 | 61.4 |

C(=C\C1CCC1)/C[C@@H]1CO1:

| bond | length (Å) |
| --- | --- |
| C1=C2 | 1.334 |
| C2-C3 | 1.485 |
| C3-C4 | 1.551 |
| C4-C5 | 1.543 |
| C5-C6 | 1.543 |
| C1-C7 | 1.498 |
| C7-C8 | 1.504 |
| C8-C9 | 1.460 |
| C9-O10 | 1.431 |
| C6-C3 | 1.551 |
| O10-C8 | 1.431 |

| angle | value (degrees) |
| --- | --- |
| C2-C1-C7 | 124.5 |
| C1-C2-C3 | 124.9 |
| C2-C3-C4 | 118.8 |
| C2-C3-C6 | 118.9 |
| C4-C3-C6 | 87.4 |
| C3-C4-C5 | 88.5 |
| C4-C5-C6 | 87.9 |
| C5-C6-C3 | 88.5 |
| C1-C7-C8 | 111.3 |
| C7-C8-C9 | 121.9 |
| C7-C8-O10 | 115.5 |
| C9-C8-O10 | 59.3 |
| C8-C9-O10 | 59.3 |
| C9-O10-C8 | 61.4 |

C(=C/C1CCC1)/CCc1ccccc1:

| bond | length (Å) |
| --- | --- |
| C1=C2 | 1.337 |
| C2-C3 | 1.485 |
| C3-C4 | 1.550 |
| C4-C5 | 1.543 |
| C5-C6 | 1.544 |
| C1-C7 | 1.498 |
| C7-C8 | 1.539 |
| C8-C9 | 1.504 |
| C9:C10 | 1.396 |
| C10:C11 | 1.390 |
| C11:C12 | 1.392 |
| C12:C13 | 1.390 |
| C13:C14 | 1.391 |
| C6-C3 | 1.552 |
| C14:C9 | 1.394 |

| angle | value (degrees) |
| --- | --- |
| C2-C1-C7 | 126.8 |
| C1-C2-C3 | 127.4 |
| C2-C3-C4 | 118.6 |
| C2-C3-C6 | 118.1 |
| C4-C3-C6 | 87.4 |
| C3-C4-C5 | 88.4 |
| C4-C5-C6 | 88.0 |
| C5-C6-C3 | 88.4 |
| C1-C7-C8 | 112.2 |
| C7-C8-C9 | 112.6 |
| C8-C9-C10 | 120.2 |
| C8-C9-C14 | 121.4 |
| C10-C9-C14 | 118.4 |
| C9-C10-C11 | 121.0 |